## Geometry, calculated (isolated molecules, Å, at the energy minimum)

### C=CO[C@H](/C=C\CCl)c1ccc(OC)cc1, C13H15ClO2

31
C=CO[C@H](/C=C\CCl)c1ccc(OC)cc1 C13H15ClO2
H 2.1746 1.9808 1.6761
C -0.8991 -1.2772 0.3526
H 2.6382 4.1150 1.0350
H -2.4975 -0.7940 3.1864
C 3.2650 3.7086 0.2394
Cl -1.1856 -2.5250 -3.4682
O 2.4811 3.1229 -0.7808
C 1.6926 2.0745 -0.4244
C 0.9347 1.5097 -1.4529
C -2.2293 -0.5460 2.1695
C -1.6451 -3.2616 -1.8888
C 0.0944 0.4447 -1.1871
C -2.8020 0.4644 1.5150
H 0.7194 -2.7201 0.6040
H -2.4340 -2.6397 -1.4820
C -0.4644 -3.3729 -0.9896
H -2.5291 0.7603 0.5148
H -3.5635 1.0322 2.0246
H 1.0210 1.9223 -2.4476
C -0.1635 -2.5340 0.0042
H 3.9656 2.9866 0.6621
H 0.1987 -4.2061 -1.1836
H 3.8169 4.5140 -0.2329
H -0.4809 0.0053 -1.9932
C 1.6023 1.5594 0.8647
C -0.0081 -0.0790 0.1036
C 0.7528 0.4820 1.1166
H -1.8045 -1.1755 -0.2498
H 0.6759 0.0898 2.1212
H -2.0510 -4.2385 -2.1301
O -1.2756 -1.4027 1.7210

Rotational constants (GHz): 0.609, 0.278, 0.216

### C=CO[C@H](/C=C/CF)CC(=O)O, C8H11FO3

23
C=CO[C@H](/C=C/CF)CC(=O)O C8H11FO3
H -3.7366 -0.5162 2.0795
C 1.6904 1.7630 0.1079
H 1.0065 -0.7486 0.6654
H 0.1481 1.4063 -1.3197
H 2.5942 -2.9665 -1.6821
H 2.4492 3.4668 0.1395
C -2.1406 -0.2342 0.6850
H 0.2354 -2.8212 -2.1191
F -2.8679 1.2644 2.3789
C -3.2790 0.2835 1.4950
O -0.2063 -1.2864 -0.9148
H -2.3868 -0.9956 -0.0444
C 0.2638 -0.3051 -0.0015
H -0.6428 0.9412 1.5549
H 2.5421 -1.5424 -0.5056
C 0.7128 -2.1390 -1.4306
C -0.8871 0.1855 0.8190
H 1.6021 0.4408 -1.5205
C 2.0223 -2.2012 -1.1831
H -4.0441 0.7198 0.8507
C 0.9065 0.8415 -0.7807
O 1.9140 2.9534 -0.4793
O 2.1035 1.4904 1.2056

Rotational constants (GHz): 0.939, 0.611, 0.406

### C=CO[C@H](/C=C\CF)CC(=O)O, C8H11FO3

23
C=CO[C@H](/C=C\CF)CC(=O)O C8H11FO3
H 0.7996 -3.7866 -2.4472
O -0.6788 -1.6810 -0.3469
C 0.1400 -3.4513 -1.6642
O -2.5030 1.8615 2.1345
H -1.5541 -0.4473 1.8426
C -1.6660 1.5552 1.1276
C 1.7369 1.8506 -0.5455
H -0.5209 -4.1601 -1.1891
H 1.0458 -0.9146 1.4644
C -0.4444 -0.3138 -0.0082
H 1.5973 2.8125 -0.0539
C 0.1541 -2.1708 -1.3096
H -0.4761 0.2930 -0.9149
C 1.8079 0.7480 0.4546
C -1.6064 0.0750 0.8880
C 0.8739 -0.1744 0.6902
H 0.9430 1.7188 -1.2751
H 0.8166 -1.4459 -1.7683
H -2.5436 -0.2239 0.4149
O -1.0714 2.3928 0.4981
F 2.9472 1.9030 -1.2335
H -2.5149 2.8251 2.1977
H 2.7172 0.7342 1.0437

Rotational constants (GHz): 0.854, 0.690, 0.414